## Calculated isomers (gas phase, 298.15 K)

### C7H8F2O3 (±0.2 kcal/mol)

isomer	ΔH relative to the lowest isomer listed (kcal/mol)
C=C(CO/C=C\C(=O)O)C(F)F	3.6
C=C(CO/C=C/C(=O)O)C(F)F	0.0

### C12H19N7O2S2 (±0.3 kcal/mol)

isomer	ΔH relative to the lowest isomer listed (kcal/mol)
O=S(=O)(Nc1ncns1)[C@H](CCc1cnn[nH]1)[C@H]1CCCNC1	2.2
O=S(=O)(Nc1ncns1)[C@H](CCc1cnn[nH]1)[C@@H]1CCCNC1	0.0

### C16H27NO4 (±0.3 kcal/mol)

isomer	ΔH relative to the lowest isomer listed (kcal/mol)
COC(=O)[C@H]1CCCC[C@H](C(=O)N[C@@H]2CCCOC2)CC1	2.8
COC(=O)[C@H]1CCCC[C@@H](C(=O)N[C@H]2CCCOC2)CC1	0.8
COC(=O)[C@H]1CCCC[C@@H](C(=O)N[C@@H]2CCCOC2)CC1	0.4
COC(=O)[C@H]1CCCC[C@H](C(=O)N[C@H]2CCCOC2)CC1	0.0

### C4H8ClN (±0.16 kcal/mol)

isomer	ΔH relative to the lowest isomer listed (kcal/mol)
CN(C)/C=C\Cl	2.5
CN(C)/C=C/Cl	0.0

### C5H9ClO3S (±0.2 kcal/mol)

isomer	ΔH relative to the lowest isomer listed (kcal/mol)
C[S@](=O)[C@@H](O)C(=O)CCCl	0.2
C[S@](=O)[C@H](O)C(=O)CCCl	0.0

### C7H11NO2 (±0.2 kcal/mol)

isomer	ΔH relative to the lowest isomer listed (kcal/mol)
NC(=O)[C@H]1CC[C@H](C=O)C1	1.2
NC(=O)[C@H]1CC[C@@H](C=O)C1	0.0